Computed bond dissociation enthalpies of Cc1cccc(OCc2ccccc2)c1 (gas phase, 298.15 K, ±0.6 kcal/mol):

bond: radicals formed; bond dissociation enthalpy (kcal/mol)
- C-O: Cc1cccc([O])c1 + benzyl radical ([CH2]c1ccccc1); 53.7
- C-H: Cc1cccc(O[CH]c2ccccc2)c1 + hydrogen atom ([H]); 84.6
- C-H: [CH2]c1cccc(OCc2ccccc2)c1 + hydrogen atom ([H]); 89.4
- C-C: [CH2]Oc1cccc(C)c1 + phenyl radical ([c]1ccccc1); 100.2
- C-O: Cc1c[c]ccc1 + [O]Cc1ccccc1; 101.7
- C-C: methyl radical ([CH3]) + [c]1cccc(OCc2ccccc2)c1; 103.0
- C-H: Cc1[c]c(OCc2ccccc2)ccc1 + hydrogen atom ([H]); 112.2
- C-H: Cc1c[c]cc(OCc2ccccc2)c1 + hydrogen atom ([H]); 112.3
- C-H: Cc1cccc(OCc2[c]cccc2)c1 + hydrogen atom ([H]); 112.5
- C-H: Cc1cccc(OCc2c[c]ccc2)c1 + hydrogen atom ([H]); 112.6
- C-H: Cc1cccc(OCc2cc[c]cc2)c1 + hydrogen atom ([H]); 112.9
- C-H: Cc1cc[c]c(OCc2ccccc2)c1 + hydrogen atom ([H]); 112.9
- C-H: Cc1[c]ccc(OCc2ccccc2)c1 + hydrogen atom ([H]); 113.5